Conformers (calculated, gas phase, atoms numbered as in the SMILES, hydrogens last, from a machine-learned potential, ±0.1 kcal/mol)

O=C(O)[C@@H]1CC[C@H](c2cccs2)C1=O:

| conformer | shape | relative energy (kcal/mol) |
| --- | --- | --- |
| 1 | O1-C2-O3-H15 172°; O1-C2-C4-C5 -20°; C6-C7-C8-C9 -144°; hydrogen bond O3-H···O14 1.88 Å | 0.00 |
| 2 | O1-C2-O3-H15 171°; O1-C2-C4-C5 -18°; C6-C7-C8-C9 139°; hydrogen bond O3-H···O14 1.90 Å | 0.25 |
| 3 | O1-C2-O3-H15 170°; O1-C2-C4-C5 -22°; C6-C7-C8-C9 142°; hydrogen bond O3-H···O14 1.85 Å | 0.52 |
| 4 | O1-C2-O3-H15 2°; O1-C2-C4-C5 39°; C6-C7-C8-C9 -92° | 0.64 |
| 5 | O1-C2-O3-H15 171°; O1-C2-C4-C5 -17°; C6-C7-C8-C9 -94°; hydrogen bond O3-H···O14 1.90 Å | 0.66 |

O=C(O)[C@@H]1CCCC1=O:

| conformer | shape | relative energy (kcal/mol) |
| --- | --- | --- |
| 1 | O1-C2-O3-H10 171°; O1-C2-C4-C5 -24°; hydrogen bond O3-H···O9 1.83 Å | 0.00 |
| 2 | O1-C2-O3-H10 171°; O1-C2-C4-C5 -17°; hydrogen bond O3-H···O9 1.91 Å | 0.61 |
| 3 | O1-C2-O3-H10 3°; O1-C2-C4-C5 33° | 0.86 |
| 4 | O1-C2-O3-H10 3°; O1-C2-C4-C5 23° | 1.21 |
| 5 | O1-C2-O3-H10 -2°; O1-C2-C4-C5 -124° | 1.61 |

O=C(O)C[C@@H]1CC[C@@H](c2ccc(F)cc2)C1=O:

| conformer | shape | relative energy (kcal/mol) |
| --- | --- | --- |
| 1 | O1-C2-O3-H18 1°; O1-C2-C4-C5 7°; C2-C4-C5-C6 63°; C7-C8-C9-C10 180° | 0.00 |
| 2 | O1-C2-O3-H18 1°; O1-C2-C4-C5 5°; C2-C4-C5-C6 64°; C7-C8-C9-C10 69° | 0.08 |
| 3 | O1-C2-O3-H18 -1°; O1-C2-C4-C5 -11°; C2-C4-C5-C6 -72°; C7-C8-C9-C10 -3° | 0.89 |
| 4 | O1-C2-O3-H18 -1°; O1-C2-C4-C5 35°; C2-C4-C5-C6 -169°; C7-C8-C9-C10 -6° | 1.99 |
| 5 | O1-C2-O3-H18 1°; O1-C2-C4-C5 118°; C2-C4-C5-C6 -62°; C7-C8-C9-C10 179° | 2.02 |

O=C(O)C[C@@H]1CC[C@H](c2ccc(F)cc2)C1=O:

| conformer | shape | relative energy (kcal/mol) |
| --- | --- | --- |
| 1 | O1-C2-O3-H18 2°; O1-C2-C4-C5 9°; C2-C4-C5-C6 60°; C7-C8-C9-C10 115° | 0.00 |
| 2 | O1-C2-O3-H18 -1°; O1-C2-C4-C5 -8°; C2-C4-C5-C6 -71°; C7-C8-C9-C10 174° | 0.63 |
| 3 | O1-C2-O3-H18 1°; O1-C2-C4-C5 0°; C2-C4-C5-C6 62°; C7-C8-C9-C10 163° | 0.96 |
| 4 | O1-C2-O3-H18 -1°; O1-C2-C4-C5 -11°; C2-C4-C5-C6 -73°; C7-C8-C9-C10 71° | 1.44 |
| 5 | O1-C2-O3-H18 1°; O1-C2-C4-C5 6°; C2-C4-C5-C6 60°; C7-C8-C9-C10 70° | 1.56 |

O=C(O)C[C@@H]1CC[C@H](c2ccco2)C1=O:

| conformer | shape | relative energy (kcal/mol) |
| --- | --- | --- |
| 1 | O1-C2-O3-H16 -1°; O1-C2-C4-C5 -13°; C2-C4-C5-C6 -71°; C7-C8-C9-C10 130° | 0.00 |
| 2 | O1-C2-O3-H16 1°; O1-C2-C4-C5 1°; C2-C4-C5-C6 62°; C7-C8-C9-C10 -107° | 0.42 |
| 3 | O1-C2-O3-H16 -1°; O1-C2-C4-C5 -10°; C2-C4-C5-C6 -73°; C7-C8-C9-C10 126° | 0.76 |
| 4 | O1-C2-O3-H16 1°; O1-C2-C4-C5 119°; C2-C4-C5-C6 -64°; C7-C8-C9-C10 -128° | 0.93 |
| 5 | O1-C2-O3-H16 1°; O1-C2-C4-C5 119°; C2-C4-C5-C6 -63°; C7-C8-C9-C10 129° | 1.17 |

O=C(O)C[C@@H]1CC[C@@H](c2ccncc2)C1=O:

| conformer | shape | relative energy (kcal/mol) |
| --- | --- | --- |
| 1 | O1-C2-O3-H17 1°; O1-C2-C4-C5 8°; C2-C4-C5-C6 63°; C7-C8-C9-C10 -3° | 0.00 |
| 2 | O1-C2-O3-H17 1°; O1-C2-C4-C5 5°; C2-C4-C5-C6 64°; C7-C8-C9-C10 70° | 0.20 |
| 3 | O1-C2-O3-H17 -1°; O1-C2-C4-C5 -12°; C2-C4-C5-C6 -72°; C7-C8-C9-C10 -5° | 1.01 |
| 4 | O1-C2-O3-H17 -1°; O1-C2-C4-C5 -10°; C2-C4-C5-C6 -72°; C7-C8-C9-C10 76° | 1.20 |
| 5 | O1-C2-O3-H17 2°; O1-C2-C4-C5 8°; C2-C4-C5-C6 59°; C7-C8-C9-C10 -175° | 1.73 |